Heats of reaction (computed, isolated molecules, 298.15 K, ±0.7 kcal/mol)

reaction,type,heat of reaction (kcal/mol)
CC(C)(C)C(CO)C(=O)NC[N+](=O)[O-] + O -> CC(C)(C)C(CO)C(=O)O + NC[N+](=O)[O-],hydrolysis of the C(=O)-N bond,6.3
CC(C)(C)C(CO)C(=O)NC[N+](=O)[O-] -> CC(C)(C)C(C=O)C(=O)NC[N+](=O)[O-] + [H][H],loss of hydrogen from the alcohol,18.8
CC(C)(C)C(CO)C(=O)NC[N+](=O)[O-] + C -> CC(=O)NC[N+](=O)[O-] + CC(C)(C)CCO,exchange of groups with methane,6.2
CC(C)(C)C(CO)C(=O)NC[N+](=O)[O-] + 3 [H][H] -> CC(C)(C)C(CO)C(=O)NCN + 2 O,reduction of the nitro group with hydrogen,-103.9
CC(=O)N1CCC(F)CC1 + ClCl -> CC(=O)N1CCC(F)(Cl)CC1 + Cl,chlorination of a saturated carbon,-32.7
CC(=O)N1CCC(F)CC1 + C -> CC + O=CN1CCC(F)CC1,exchange of groups with methane,6.5
CC(=O)N1CCC(F)CC1 + ClCl -> CC(=O)N1CCC(F)CC1Cl + Cl,chlorination of a saturated carbon,-32.2
CN(C)C(N)C(=O)NCO + C -> CC(N)N(C)C + O=CNCO,exchange of groups with methane,11.8
CN(C)C(N)C(=O)NCO + O -> CN(C)C(N)C(=O)O + NCO,hydrolysis of the C(=O)-N bond,10.4
CN(C)C(N)C(=O)NCO -> CN(C)C(N)C(=O)NC=O + [H][H],loss of hydrogen from the alcohol,12.8
CN(C)C(N)C(=O)NCO + ClCl -> CN(CCl)C(N)C(=O)NCO + Cl,chlorination of a saturated carbon,-31.3
C#Cc1nc(SC)n[nH]1 + [H][H] -> C=Cc1nc(SC)n[nH]1,hydrogenation of the C#C bond to C=C,-45.2
C#Cc1nc(SC)n[nH]1 + C -> C#C + CSc1n[nH]c(C)n1,exchange of groups with methane,2.8
C#Cc1nc(SC)n[nH]1 + OO -> C#Cc1nc(S(C)=O)n[nH]1 + O,oxidation of the sulfur atom with hydrogen peroxide,-44.5
C#Cc1nc(SC)n[nH]1 + ClCl -> C#Cc1nc(SCCl)n[nH]1 + Cl,chlorination of a saturated carbon,-25.7
COc1cnccc1C(=O)O -> COc1cccnc1 + O=C=O,loss of carbon dioxide,-7.8
COc1cnccc1C(=O)O + ClCl -> O=C(O)c1ccncc1OCCl + Cl,chlorination of a saturated carbon,-28.5
COc1cnccc1C(=O)O + ClCl -> COc1cncc(Cl)c1C(=O)O + Cl,chlorination of the aromatic ring,-24.5
COc1cnccc1C(=O)O + ClCl -> COc1cnc(Cl)cc1C(=O)O + Cl,chlorination of the aromatic ring,-29.3
CSc1ncc(C(C)=O)cn1 + ClCl -> CSc1ncc(C(C)=O)c(Cl)n1 + Cl,chlorination of the aromatic ring,-27.5
CSc1ncc(C(C)=O)cn1 + NO -> CSc1ncc(C(C)=NO)cn1 + O,oxime formation,-10.3
CSc1ncc(C(C)=O)cn1 + CO -> COC(C)(O)c1cnc(SC)nc1,addition of methanol to the carbonyl group,-7.5
CSc1ncc(C(C)=O)cn1 + OO -> CC(=O)c1cnc(S(C)=O)nc1 + O,oxidation of the sulfur atom with hydrogen peroxide,-42.1
Cc1ccc(C(F)F)cc1 + C -> Cc1ccc(C)cc1 + FCF,exchange of groups with methane,6.2
Cc1ccc(C(F)F)cc1 + O[N+](=O)[O-] -> Cc1ccc(C(F)F)c([N+](=O)[O-])c1 + O,nitration of the aromatic ring with nitric acid,-26.7
Cc1ccc(C(F)F)cc1 + ClCl -> Cc1ccc(C(F)(F)Cl)cc1 + Cl,chlorination of a saturated carbon,-30.1
Cc1ccc(C(F)F)cc1 + O[N+](=O)[O-] -> Cc1ccc(C(F)F)cc1[N+](=O)[O-] + O,nitration of the aromatic ring with nitric acid,-27.5
CP(C)C1C=CC(CC(=O)O)C=C1 + Cl -> CP(C)C1C=CC(CC(=O)O)C(Cl)C1,addition of hydrogen chloride to the C=C bond,-13.9
CP(C)C1C=CC(CC(=O)O)C=C1 + CN -> CNC(=O)CC1C=CC(P(C)C)C=C1 + O,condensation of the acid with methylamine,-6.6
CP(C)C1C=CC(CC(=O)O)C=C1 + C -> CC(=O)O + CC1C=CC(P(C)C)C=C1,exchange of groups with methane,2.6
CP(C)C1C=CC(CC(=O)O)C=C1 + O -> CP(C)C1C=CC(CC(=O)O)CC1O,addition of water to the C=C bond,-7.5